## Proton affinities of CS(=O)(=O)CCCCCc1ccccc1, computed (isolated molecules, 298.15 K, from a machine-learned potential, ±3 kJ/mol)

ion formed: atom | proton affinity (kJ/mol)
CS(=O)(=[OH+])CCCCCc1ccccc1: O | 866.3